Conformers of C#C[C@]12CCCC[C@H]1C[C@H](C=C)N(/C=N\C1CC1)CC2, calculated (isolated molecules, atoms numbered as in the SMILES, hydrogens last, machine-learned potential, ±0.4 kJ/mol):

conformer: shape | ΔE (kJ/mol)
- 1: C9-C10-C11-C12 115°; C10-N13-C14-N15 49°; C14-N15-C16-C17 168°; C2 on C3 equatorial; C20 on C3 axial; C9 on C8 equatorial | 0.0
- 2: C9-C10-C11-C12 -117°; C10-N13-C14-N15 -165°; C14-N15-C16-C17 165°; C2 on C3 axial; C20 on C3 equatorial; C9 on C8 axial | 5.5
- 3: C9-C10-C11-C12 13°; C10-N13-C14-N15 174°; C14-N15-C16-C17 -166°; C2 on C3 axial; C20 on C3 equatorial; C9 on C8 axial | 13.6
- 4: C9-C10-C11-C12 3°; C10-N13-C14-N15 172°; C14-N15-C16-C17 -129°; C2 on C3 equatorial; C20 on C3 axial; C9 on C8 equatorial | 16.3
- 5: C9-C10-C11-C12 -127°; C10-N13-C14-N15 31°; C14-N15-C16-C17 -178°; C2 on C3 axial; C20 on C3 equatorial; C9 on C8 axial | 19.4